## Deprotonation enthalpy by substituent, calculated (gas phase, 298.15 K, from a machine-learned potential, ±0.02 eV)

| substituent | molecule | product | deprotonation enthalpy (eV) |
| --- | --- | --- | --- |
| methyl | CCC(O)CC(C)=O | CCC([O-])CC(C)=O | 15.902 |
| acetyl | CC(=O)CC(O)CC(C)=O | CC(=O)CC([O-])CC(C)=O | 15.457 |
| chloro | CC(=O)CC(O)CCl | CC(=O)CC([O-])CCl | 15.450 |
| ethyl | CCCC(O)CC(C)=O | CCCC([O-])CC(C)=O | 15.795 |
| fluoro | CC(=O)CC(O)CF | CC(=O)CC([O-])CF | 15.590 |